Calculated bonds broken and formed (isolated molecules, 298.15 K, bond dissociation enthalpies in kcal/mol, ±0.5 kcal/mol)

CN=C(CP(C)C)[N+](=O)[O-] + N -> CP(C)CN + CN=C[N+](=O)[O-]
Broken: C-C in CN=C(CP(C)C)[N+](=O)[O-] 90.2, N-H in N 107.2
Formed: C-N in CP(C)CN 79.1, C-H in CN=C[N+](=O)[O-] 101.3
ΔH = 197.4 - 180.4 = 17.0 kcal/mol